Computed electron affinities of radicals (gas phase, 298.15 K, machine-learned potential, ±0.5 kcal/mol)

radical	anion	electron affinity (kcal/mol)
O=C[CH]C=Cc1ccc(Cl)cc1	O=C[CH-]C=Cc1ccc(Cl)cc1	51.7
O=C[CH]C=Cc1ccc([N+](=O)[O-])cc1	O=C[CH-]C=Cc1ccc([N+](=O)[O-])cc1	63.1
O=C[CH]C=Cc1cccs1	O=C[CH-]C=Cc1cccs1	47.5
[C]#CC(O)C=CC#CC	[C-]#CC(O)C=CC#CC	79.0
C#CC([O])C=CC#CC	C#CC([O-])C=CC#CC	59.9